Bond dissociation enthalpies, calculated (isolated molecules, 298.15 K, ±0.5 kcal/mol)

COC(=O)c1nnsn1:

| bond | radicals formed | bond dissociation enthalpy (kcal/mol) |
| --- | --- | --- |
| C-O | [CH3] + [O]C(=O)c1nnsn1 | 89.5 |
| C-O | C[O] + O=[C]c1nnsn1 | 101.0 |
| C-C | CO[C]=O + [c]1nnsn1 | 104.6 |
| C-H | [CH2]OC(=O)c1nnsn1 + [H] | 99.7 |

Nc1cc(=O)cco1:

| bond | radicals formed | bond dissociation enthalpy (kcal/mol) |
| --- | --- | --- |
| C-N | [NH2] + O=c1c[c]occ1 | 109.7 |
| N-H | [NH]c1cc(=O)cco1 + [H] | 90.9 |
| C-H | Nc1[c]c(=O)cco1 + [H] | 117.0 |
| C-H | Nc1cc(=O)[c]co1 + [H] | 116.7 |
| C-H | Nc1cc(=O)c[c]o1 + [H] | 113.2 |

CN1C=CNC=C1:

| bond | radicals formed | bond dissociation enthalpy (kcal/mol) |
| --- | --- | --- |
| C-N | [CH3] + C1=CNC=C[N]1 | 46.2 |
| C-H | [CH2]N1C=CNC=C1 + [H] | 89.5 |
| C-H | CN1[C]=CNC=C1 + [H] | 98.3 |
| C-H | CN1C=[C]NC=C1 + [H] | 98.5 |
| N-H | CN1C=C[N]C=C1 + [H] | 61.5 |

C[Si](C)(C)CC=NO:

| bond | radicals formed | bond dissociation enthalpy (kcal/mol) |
| --- | --- | --- |
| C-Si | [CH3] + C[Si](C)CC=NO | 92.8 |
| C-Si | C[Si](C)C + [CH2]C=NO | 78.9 |
| C-C | [CH2][Si](C)(C)C + [CH]=NO | 97.4 |
| N-O | C[Si](C)(C)CC=[N] + [OH] | 62.4 |
| C-H | [CH2][Si](C)(C)CC=NO + [H] | 101.3 |
| C-H | C[Si](C)(C)[CH]C=NO + [H] | 86.9 |
| C-H | C[Si](C)(C)C[C]=NO + [H] | 103.7 |
| O-H | C[Si](C)(C)CC=N[O] + [H] | 84.7 |